Conformers of CC(C)[C@@H]1CCC[C@]2(S(=O)(=O)Nc3[nH]nnc3[N+](=O)[O-])NCS[C@@H]12 (calculated, isolated molecules, atoms numbered as in the SMILES, hydrogens last, machine-learned potential, ±0.1 kcal/mol):

conformer  shape                                                                                                                                                                                                                                                     ΔE (kcal/mol)
1          C1-C2-C4-C5 -61°; C7-C8-S9-O10 -43°; C8-S9-N12-C13 83°; S9-N12-C13-N14 25°; N16-C17-N18-O19 2°; C2 on C4 equatorial; S9 on C8 axial; N21 on C8 equatorial; S23 on C24 equatorial; hydrogen bond N12-H···O20 2.13 Å; hydrogen bond N14-H···O10 2.07 Å      0.00
2          C1-C2-C4-C5 -61°; C7-C8-S9-O10 -42°; C8-S9-N12-C13 -97°; S9-N12-C13-N14 -25°; N16-C17-N18-O19 179°; C2 on C4 equatorial; S9 on C8 axial; N21 on C8 equatorial; S23 on C24 equatorial; hydrogen bond N12-H···O19 2.11 Å; hydrogen bond N14-H···O11 2.09 Å  0.88
3          C1-C2-C4-C5 -61°; C7-C8-S9-O10 -48°; C8-S9-N12-C13 89°; S9-N12-C13-N14 23°; N16-C17-N18-O19 0°; C2 on C4 equatorial; S9 on C8 axial; N21 on C8 equatorial; S23 on C24 equatorial; hydrogen bond N12-H···O20 2.14 Å; hydrogen bond N14-H···O10 2.04 Å      1.30
4          C1-C2-C4-C5 -63°; C7-C8-S9-O10 53°; C8-S9-N12-C13 91°; S9-N12-C13-N14 35°; N16-C17-N18-O19 0°; C2 on C4 equatorial; S9 on C8 axial; N21 on C8 equatorial; S23 on C24 equatorial; hydrogen bond N12-H···O20 2.11 Å; hydrogen bond N14-H···O10 2.13 Å       3.27
5          C1-C2-C4-C5 -36°; C7-C8-S9-O10 -171°; C8-S9-N12-C13 91°; S9-N12-C13-N14 33°; N16-C17-N18-O19 180°; C2 on C4 equatorial; S9 on C8 axial; N21 on C8 equatorial; S23 on C24 equatorial; hydrogen bond N12-H···O19 2.11 Å; hydrogen bond N14-H···O11 2.13 Å   5.50